Relaxed molecules, calculated positions (Å). Atoms in the order of the SMILES, hydrogens last

atom	x (Å)	y (Å)	z (Å)
C1	2.663	1.449	1.463
C2	1.634	0.936	2.135
C3	0.209	1.356	1.960
C4	-0.660	0.245	1.387
O5	-2.004	0.676	1.489
C6	-0.294	-0.055	-0.060
C7	-1.072	-1.212	-0.629
O8	-2.015	-1.708	-0.050
C9	-0.636	-1.804	-1.962
C10	-0.512	-0.802	-3.081
F11	-0.330	-1.420	-4.251
F12	0.519	0.033	-2.911
F13	-1.615	-0.052	-3.189
H14	3.674	1.104	1.632
H15	2.520	2.234	0.732
H16	1.818	0.150	2.860
H17	-0.224	1.629	2.923
H18	0.144	2.231	1.311
H19	-0.514	-0.664	1.982
H20	-2.548	-0.065	1.200
H21	0.774	-0.257	-0.163
H22	-0.501	0.828	-0.673
H23	0.337	-2.282	-1.845
H24	-1.368	-2.550	-2.255

SMILES: C=CC[C@@H](O)CC(=O)CC(F)(F)F

---

atom	x (Å)	y (Å)	z (Å)
C1	1.674	1.685	-1.818
C2	0.212	1.367	-1.778
O3	-0.604	1.754	-2.563
O4	-0.243	0.568	-0.757
N5	0.775	0.143	0.131
C6	0.260	-0.596	1.033
C7	-1.180	-0.981	1.164
N8	-1.332	-1.948	2.247
H9	2.261	0.772	-1.881
H10	1.848	2.314	-2.683
H11	1.976	2.194	-0.906
H12	0.965	-0.960	1.770
H13	-1.748	-0.084	1.411
H14	-1.548	-1.316	0.191
H15	-2.308	-2.053	2.484
H16	-1.008	-2.860	1.953

SMILES: CC(=O)O/N=C\CN

---

atom	x (Å)	y (Å)	z (Å)
C1	1.809	-1.489	1.174
N2	0.611	-1.635	0.370
C3	-0.252	-0.718	0.298
C4	-1.516	-0.886	-0.504
C5	-1.531	-0.055	-1.785
O6	-1.369	-0.547	-2.867
O7	-1.726	1.259	-1.630
S8	-0.140	0.873	1.226
C9	1.055	1.662	0.135
O10	-1.451	1.562	1.003
H11	2.652	-1.307	0.506
H12	1.995	-2.433	1.680
H13	1.763	-0.691	1.919
H14	-1.574	-1.930	-0.788
H15	-2.373	-0.608	0.112
H16	-1.804	1.478	-0.674
H17	1.199	2.668	0.522
H18	1.990	1.107	0.178
H19	0.661	1.693	-0.878

SMILES: C/N=C(/CC(=O)O)[S@@](C)=O

---

atom	x (Å)	y (Å)	z (Å)
O1	2.238	-1.908	-0.241
C2	1.466	-1.062	-0.102
C3	0.570	-0.104	0.070
C4	1.049	1.281	0.375
F5	1.223	2.018	-0.796
B6	-0.914	-0.464	-0.129
O7	-1.821	0.529	0.109
O8	-1.224	-1.740	-0.510
H9	0.304	1.802	0.969
H10	2.004	1.283	0.895
H11	-2.737	0.293	-0.037
H12	-2.157	-1.930	-0.603

SMILES: O=C=C(CF)B(O)O